**Calculated acidities (gas phase, 298.15 K, from a machine-learned potential, ±0.5 kcal/mol)**

**CS(=O)(=O)CC(O)CCO**

{"ion_formed": "CS(=O)(=O)CC([O-])CCO", "atom": "O", "deprotonation_enthalpy_kcal_per_mol": 351.8}
{"ion_formed": "[CH2-]S(=O)(=O)CC(O)CCO", "atom": "C", "deprotonation_enthalpy_kcal_per_mol": 356.8}
{"ion_formed": "CS(=O)(=O)[CH-]C(O)CCO", "atom": "C", "deprotonation_enthalpy_kcal_per_mol": 357.8}

**C#Cc1cnc(C(C)=O)cc1C=O**

{"ion_formed": "[C-]#Cc1cnc(C(C)=O)cc1C=O", "atom": "C", "deprotonation_enthalpy_kcal_per_mol": 351.8}
{"ion_formed": "C#Cc1cnc(C([CH2-])=O)cc1C=O", "atom": "C", "deprotonation_enthalpy_kcal_per_mol": 354.1}

**CN1CCN(O)CC1**

{"ion_formed": "CN1CCN([O-])CC1", "atom": "O", "deprotonation_enthalpy_kcal_per_mol": 374.0}